Computed reaction thermochemistry (gas phase, 298.15 K, ±0.03 eV):

reaction,ΔH (eV)
O=C(O)N1CCCC1=O + ClCl -> O=C(O)N1C(=O)CCC1Cl + Cl,-1.298
O=C(O)N1CCCC1=O + CO -> COC(=O)N1CCCC1=O + O,0.075
O=C(O)N1CCCC1=O + CN -> CNC(=O)N1CCCC1=O + O,-0.358
O=C(O)N1CCCC1=O + ClCl -> O=C(O)N1CC(Cl)CC1=O + Cl,-1.221
CC(=O)OCC(C)CC(F)(F)F + C -> CC + CC(=O)OCCCC(F)(F)F,0.144
CC(=O)OCC(C)CC(F)(F)F + O -> CC(=O)O + CC(CO)CC(F)(F)F,0.172
CC(=O)OCC(C)CC(F)(F)F + ClCl -> CC(=O)OC(Cl)C(C)CC(F)(F)F + Cl,-1.299
CC(=O)OCC(C)CC(F)(F)F + ClCl -> CC(=O)OCC(C)C(Cl)C(F)(F)F + Cl,-1.100
CC1CCCC(P(C)(C)=O)C1 + ClCl -> CC1CCC(Cl)C(P(C)(C)=O)C1 + Cl,-1.343
CC1CCCC(P(C)(C)=O)C1 + ClCl -> CC1(Cl)CCCC(P(C)(C)=O)C1 + Cl,-1.499
C=Cc1cccc(OCCN)c1 + O[N+](=O)[O-] -> C=Cc1ccc([N+](=O)[O-])c(OCCN)c1 + O,-1.135
C=Cc1cccc(OCCN)c1 + ClCl -> C=Cc1cccc(OCC(N)Cl)c1 + Cl,-1.475
C=Cc1cccc(OCCN)c1 + ClCl -> C=Cc1cc(Cl)cc(OCCN)c1 + Cl,-1.278
C=Cc1cccc(OCCN)c1 + Br -> CC(Br)c1cccc(OCCN)c1,-0.722
C=Cc1cccc(OCCN)c1 + [H][H] -> CCc1cccc(OCCN)c1,-1.217
C=Cc1cccc(OCCN)c1 + O -> NCCOc1cccc(CCO)c1,-0.328
C=Cc1cccc(OCCN)c1 + BrBr -> NCCOc1cccc(C(Br)CBr)c1,-1.148
C=Cc1cccc(OCCN)c1 + O[N+](=O)[O-] -> C=Cc1cccc(OCCN)c1[N+](=O)[O-] + O,-1.069
CCCNC(=O)c1cccc(C#N)c1 + ClCl -> CCCNC(=O)c1cc(C#N)ccc1Cl + Cl,-1.134
CCCNC(=O)c1cccc(C#N)c1 + O -> CCCNC(=O)c1cccc(C(N)=O)c1,-0.801
CCCNC(=O)c1cccc(C#N)c1 + ClCl -> N#Cc1cccc(C(=O)NCCCCl)c1 + Cl,-1.281
CCCNC(=O)c1cccc(C#N)c1 + C -> C#N + CCCNC(=O)c1cccc(C)c1,0.357
CCCNC(=O)c1cccc(C#N)c1 + ClCl -> CCC(Cl)NC(=O)c1cccc(C#N)c1 + Cl,-1.316
CCCNC(=O)c1cccc(C#N)c1 + O -> CCCN + N#Cc1cccc(C(=O)O)c1,0.285
CCCNC(=O)c1cccc(C#N)c1 + O[N+](=O)[O-] -> CCCNC(=O)c1cc(C#N)ccc1[N+](=O)[O-] + O,-0.984
CCCNC(=O)c1cccc(C#N)c1 + ClCl -> CCCNC(=O)c1cccc(C#N)c1Cl + Cl,-1.092
O=C(CC1CC1)Nc1ccccc1 + O -> Nc1ccccc1 + O=C(O)CC1CC1,0.121
O=C(CC1CC1)Nc1ccccc1 + ClCl -> O=C(Nc1ccccc1)C(Cl)C1CC1 + Cl,-1.264
O=C(CC1CC1)Nc1ccccc1 + C -> CC(=O)Nc1ccccc1 + CC1CC1,0.160
O=C(CC1CC1)Nc1ccccc1 + O[N+](=O)[O-] -> O=C(CC1CC1)Nc1ccc([N+](=O)[O-])cc1 + O,-1.362
O=C(CC1CC1)Nc1ccccc1 + ClCl -> O=C(CC1CC1)Nc1ccccc1Cl + Cl,-1.331
O=C(CC1CC1)Nc1ccccc1 + ClCl -> O=C(CC1CC1)Nc1ccc(Cl)cc1 + Cl,-1.267
O=C(CC1CC1)Nc1ccccc1 + O[N+](=O)[O-] -> O=C(CC1CC1)Nc1cccc([N+](=O)[O-])c1 + O,-1.339
O=C(CC1CC1)Nc1ccccc1 + [H][H] -> CCCCC(=O)Nc1ccccc1,-1.554